**Computed bond strengths (isolated molecules, 298.15 K, ±0.5 kcal/mol)**

C#CCC=Cc1cccc(F)c1

{"bond": "C-H", "radicals_formed": "C#C[CH]C=Cc1cccc(F)c1 + [H]", "bond_dissociation_enthalpy_kcal_per_mol": 75.3}
{"bond": "C-C", "radicals_formed": "C#C[CH2] + [CH]=Cc1cccc(F)c1", "bond_dissociation_enthalpy_kcal_per_mol": 89.9}
{"bond": "C-H", "radicals_formed": "C#CCC=[C]c1cccc(F)c1 + [H]", "bond_dissociation_enthalpy_kcal_per_mol": 105.0}
{"bond": "C-C", "radicals_formed": "[C]#C + [CH2]C=Cc1cccc(F)c1", "bond_dissociation_enthalpy_kcal_per_mol": 105.6}
{"bond": "C-H", "radicals_formed": "C#CC[C]=Cc1cccc(F)c1 + [H]", "bond_dissociation_enthalpy_kcal_per_mol": 109.4}
{"bond": "C-H", "radicals_formed": "C#CCC=Cc1c[c]cc(F)c1 + [H]", "bond_dissociation_enthalpy_kcal_per_mol": 113.0}
{"bond": "C-H", "radicals_formed": "C#CCC=Cc1[c]ccc(F)c1 + [H]", "bond_dissociation_enthalpy_kcal_per_mol": 114.0}
{"bond": "C-H", "radicals_formed": "C#CCC=Cc1[c]c(F)ccc1 + [H]", "bond_dissociation_enthalpy_kcal_per_mol": 114.5}
{"bond": "C-H", "radicals_formed": "C#CCC=Cc1cc[c]c(F)c1 + [H]", "bond_dissociation_enthalpy_kcal_per_mol": 115.5}
{"bond": "C-C", "radicals_formed": "[CH]=CCC#C + Fc1c[c]ccc1", "bond_dissociation_enthalpy_kcal_per_mol": 117.7}
{"bond": "C-F", "radicals_formed": "C#CCC=Cc1c[c]ccc1 + [F]", "bond_dissociation_enthalpy_kcal_per_mol": 126.6}
{"bond": "C-H", "radicals_formed": "[C]#CCC=Cc1cccc(F)c1 + [H]", "bond_dissociation_enthalpy_kcal_per_mol": 133.4}

CC(C)c1ccc(C2CC2)cn1

{"bond": "C-C", "radicals_formed": "[CH3] + C[CH]c1ccc(C2CC2)cn1", "bond_dissociation_enthalpy_kcal_per_mol": 76.8}
{"bond": "C-H", "radicals_formed": "C[C](C)c1ccc(C2CC2)cn1 + [H]", "bond_dissociation_enthalpy_kcal_per_mol": 86.4}
{"bond": "C-H", "radicals_formed": "CC(C)c1ccc([C]2CC2)cn1 + [H]", "bond_dissociation_enthalpy_kcal_per_mol": 97.9}
{"bond": "C-C", "radicals_formed": "C[CH]C + [c]1ccc(C2CC2)cn1", "bond_dissociation_enthalpy_kcal_per_mol": 98.1}
{"bond": "C-H", "radicals_formed": "[CH2]C(C)c1ccc(C2CC2)cn1 + [H]", "bond_dissociation_enthalpy_kcal_per_mol": 102.5}
{"bond": "C-H", "radicals_formed": "CC(C)c1ccc(C2CC2)[c]n1 + [H]", "bond_dissociation_enthalpy_kcal_per_mol": 105.6}
{"bond": "C-H", "radicals_formed": "CC(C)c1ccc(C2[CH]C2)cn1 + [H]", "bond_dissociation_enthalpy_kcal_per_mol": 108.3}
{"bond": "C-H", "radicals_formed": "CC(C)c1c[c]c(C2CC2)cn1 + [H]", "bond_dissociation_enthalpy_kcal_per_mol": 111.2}
{"bond": "C-H", "radicals_formed": "CC(C)c1[c]cc(C2CC2)cn1 + [H]", "bond_dissociation_enthalpy_kcal_per_mol": 112.5}
{"bond": "C-C", "radicals_formed": "CC(C)c1cc[c]cn1 + [CH]1CC1", "bond_dissociation_enthalpy_kcal_per_mol": 113.4}

OC(O)CC(F)F

{"bond": "C-C", "radicals_formed": "O[CH]O + [CH2]C(F)F", "bond_dissociation_enthalpy_kcal_per_mol": 93.7}
{"bond": "C-H", "radicals_formed": "O[C](O)CC(F)F + [H]", "bond_dissociation_enthalpy_kcal_per_mol": 95.2}
{"bond": "C-C", "radicals_formed": "[CH2]C(O)O + F[CH]F", "bond_dissociation_enthalpy_kcal_per_mol": 97.1}
{"bond": "C-O", "radicals_formed": "[OH] + O[CH]CC(F)F", "bond_dissociation_enthalpy_kcal_per_mol": 99.2}
{"bond": "C-H", "radicals_formed": "OC(O)C[C](F)F + [H]", "bond_dissociation_enthalpy_kcal_per_mol": 102.8}
{"bond": "C-H", "radicals_formed": "OC(O)[CH]C(F)F + [H]", "bond_dissociation_enthalpy_kcal_per_mol": 103.4}
{"bond": "O-H", "radicals_formed": "[O]C(O)CC(F)F + [H]", "bond_dissociation_enthalpy_kcal_per_mol": 106.8}
{"bond": "C-F", "radicals_formed": "OC(O)C[CH]F + [F]", "bond_dissociation_enthalpy_kcal_per_mol": 121.4}

CC(C(=O)O)P(C)C

{"bond": "C-P", "radicals_formed": "C[CH]C(=O)O + C[P]C", "bond_dissociation_enthalpy_kcal_per_mol": 65.9}
{"bond": "C-P", "radicals_formed": "C[P]C(C)C(=O)O + [CH3]", "bond_dissociation_enthalpy_kcal_per_mol": 75.0}
{"bond": "C-C", "radicals_formed": "[CH3] + CP(C)[CH]C(=O)O", "bond_dissociation_enthalpy_kcal_per_mol": 79.2}
{"bond": "C-C", "radicals_formed": "C[CH]P(C)C + O=[C]O", "bond_dissociation_enthalpy_kcal_per_mol": 88.7}
{"bond": "C-H", "radicals_formed": "C[C](C(=O)O)P(C)C + [H]", "bond_dissociation_enthalpy_kcal_per_mol": 89.6}
{"bond": "C-H", "radicals_formed": "[CH2]P(C)C(C)C(=O)O + [H]", "bond_dissociation_enthalpy_kcal_per_mol": 97.4}
{"bond": "C-H", "radicals_formed": "[CH2]C(C(=O)O)P(C)C + [H]", "bond_dissociation_enthalpy_kcal_per_mol": 100.4}
{"bond": "O-H", "radicals_formed": "CC(C([O])=O)P(C)C + [H]", "bond_dissociation_enthalpy_kcal_per_mol": 108.8}
{"bond": "C-O", "radicals_formed": "CC([C]=O)P(C)C + [OH]", "bond_dissociation_enthalpy_kcal_per_mol": 108.9}